## Enthalpies of isomers (calculated, gas phase, 298.15 K)

### C7H10O4 (±0.5 kcal/mol)

{"isomer": "COC(=O)[C@H]1C[C@@H](C=O)CO1", "enthalpy_above_the_lowest_of_these_kcal_per_mol": 16.8}
{"isomer": "CO[C@H]1CC[C@@H](C(=O)O)C1=O", "enthalpy_above_the_lowest_of_these_kcal_per_mol": 4.5}
{"isomer": "CC(=O)[C@H]1COC(=O)[C@@H]1CO", "enthalpy_above_the_lowest_of_these_kcal_per_mol": 0.0}

### C8H12ClNO2 (±0.2 kcal/mol)

{"isomer": "CC(=O)N[C@H]1C[C@@H](Cl)CCC1=O", "enthalpy_above_the_lowest_of_these_kcal_per_mol": 0.4}
{"isomer": "CC(=O)N[C@H]1C[C@H](Cl)CCC1=O", "enthalpy_above_the_lowest_of_these_kcal_per_mol": 0.0}

### C12H17N3O2S (±0.3 kcal/mol)

{"isomer": "O=S(=O)([C@H]1CCCNC1)[C@H]1CCc2cnncc21", "enthalpy_above_the_lowest_of_these_kcal_per_mol": 0.1}
{"isomer": "O=S(=O)([C@H]1CCCNC1)[C@@H]1CCc2cnncc21", "enthalpy_above_the_lowest_of_these_kcal_per_mol": 0.0}

### C9H15BN4O4 (±0.3 kcal/mol)

{"isomer": "CC(=O)N[C@H]1CC[C@H](B(O)O)N(C#N)[C@H]1C(N)=O", "enthalpy_above_the_lowest_of_these_kcal_per_mol": 1.3}
{"isomer": "CC(=O)N[C@H]1CC[C@@H](B(O)O)N(C#N)[C@H]1C(N)=O", "enthalpy_above_the_lowest_of_these_kcal_per_mol": 1.3}
{"isomer": "CC(=O)N[C@H]1CC[C@H](B(O)O)N(C#N)[C@@H]1C(N)=O", "enthalpy_above_the_lowest_of_these_kcal_per_mol": 0.2}
{"isomer": "CC(=O)N[C@H]1CC[C@@H](B(O)O)N(C#N)[C@@H]1C(N)=O", "enthalpy_above_the_lowest_of_these_kcal_per_mol": 0.0}

### C6H14N2O2S (±0.5 kcal/mol)

{"isomer": "NS(=O)(=O)[C@H]1CCCNCC1", "enthalpy_above_the_lowest_of_these_kcal_per_mol": 1.9}
{"isomer": "NS(=O)(=O)[C@H]1CCCCNC1", "enthalpy_above_the_lowest_of_these_kcal_per_mol": 0.9}
{"isomer": "CN[C@H]1CC[C@H](S(N)(=O)=O)C1", "enthalpy_above_the_lowest_of_these_kcal_per_mol": 0.0}

### C6H7NO3 (±0.2 kcal/mol)

{"isomer": "N#CC(=O)/C=C\\[C@H](O)CO", "enthalpy_above_the_lowest_of_these_kcal_per_mol": 3.0}
{"isomer": "N#CC(=O)/C=C/[C@H](O)CO", "enthalpy_above_the_lowest_of_these_kcal_per_mol": 0.0}

### C11H13F2N3O3S2 (±0.3 kcal/mol)

{"isomer": "OCC[C@H]1CO[C@@H](C#C[C@H](Sc2nnsn2)C(O)(F)F)C1", "enthalpy_above_the_lowest_of_these_kcal_per_mol": 2.7}
{"isomer": "OCC[C@H]1CO[C@@H](C#C[C@@H](Sc2nnsn2)C(O)(F)F)C1", "enthalpy_above_the_lowest_of_these_kcal_per_mol": 2.1}
{"isomer": "OCC[C@H]1CO[C@H](C#C[C@@H](Sc2nnsn2)C(O)(F)F)C1", "enthalpy_above_the_lowest_of_these_kcal_per_mol": 0.5}
{"isomer": "OCC[C@H]1CO[C@H](C#C[C@H](Sc2nnsn2)C(O)(F)F)C1", "enthalpy_above_the_lowest_of_these_kcal_per_mol": 0.0}

### C12H18Br3NS (±0.3 kcal/mol)

{"isomer": "C=C[C@]1(Br)[C@@H](Br)C[C@]2(Br)[C@H](CSC)CNC[C@@H]12", "enthalpy_above_the_lowest_of_these_kcal_per_mol": 5.9}
{"isomer": "C=C[C@]1(Br)[C@@H](Br)C[C@]2(Br)[C@H](CSC)CNC[C@H]12", "enthalpy_above_the_lowest_of_these_kcal_per_mol": 2.5}
{"isomer": "C=C[C@]1(Br)[C@H](Br)C[C@@]2(Br)[C@H](CSC)CNC[C@H]12", "enthalpy_above_the_lowest_of_these_kcal_per_mol": 1.2}
{"isomer": "C=C[C@]1(Br)[C@H](Br)C[C@]2(Br)[C@@H](CSC)CNC[C@H]12", "enthalpy_above_the_lowest_of_these_kcal_per_mol": 0.0}